# Calculated bond lengths and angles (gas phase, atoms numbered as in the SMILES, hydrogens last)

## C#CC(=C=O)Cc1ccc(F)cc1

| bond | length (Å) |
| --- | --- |
| C1#C2 | 1.208 |
| C2-C3 | 1.420 |
| C3=C4 | 1.323 |
| C4=O5 | 1.160 |
| C3-C6 | 1.521 |
| C6-C7 | 1.506 |
| C7:C8 | 1.394 |
| C8:C9 | 1.389 |
| C9:C10 | 1.384 |
| C10-F11 | 1.343 |
| C10:C12 | 1.382 |
| C12:C13 | 1.391 |
| C13:C7 | 1.393 |

| angle | value (degrees) |
| --- | --- |
| C1-C2-C3 | 176.8 |
| C2-C3-C4 | 119.2 |
| C2-C3-C6 | 121.2 |
| C4-C3-C6 | 119.6 |
| C3-C4-O5 | 178.3 |
| C3-C6-C7 | 112.1 |
| C6-C7-C8 | 120.5 |
| C6-C7-C13 | 120.6 |
| C8-C7-C13 | 118.9 |
| C7-C8-C9 | 121.1 |
| C8-C9-C10 | 118.4 |
| C9-C10-F11 | 118.8 |
| C9-C10-C12 | 122.3 |
| F11-C10-C12 | 118.9 |

## CS/C=C/C=C/c1ccc(C(F)(F)F)cc1

| bond | length (Å) |
| --- | --- |
| C1-S2 | 1.802 |
| S2-C3 | 1.741 |
| C3=C4 | 1.345 |
| C4-C5 | 1.443 |
| C5=C6 | 1.347 |
| C6-C7 | 1.461 |
| C7:C8 | 1.402 |
| C8:C9 | 1.383 |
| C9:C10 | 1.394 |
| C10-C11 | 1.497 |
| C11-F12 | 1.342 |
| C11-F13 | 1.339 |
| C11-F14 | 1.336 |
| C10:C15 | 1.388 |
| C15:C16 | 1.389 |
| C16:C7 | 1.398 |

| angle | value (degrees) |
| --- | --- |
| C1-S2-C3 | 99.7 |
| S2-C3-C4 | 123.5 |
| C3-C4-C5 | 122.5 |
| C4-C5-C6 | 123.4 |
| C5-C6-C7 | 126.3 |
| C6-C7-C8 | 123.1 |
| C6-C7-C16 | 118.8 |
| C8-C7-C16 | 118.1 |
| C7-C8-C9 | 120.9 |
| C8-C9-C10 | 120.0 |
| C9-C10-C11 | 119.2 |
| C9-C10-C15 | 120.0 |
| C11-C10-C15 | 120.7 |
| C10-C11-F12 | 111.7 |